# Acidities (calculated, isolated molecules, 298.15 K, machine-learned potential, ±0.5 kcal/mol)

## N#CN1CCNCC1

{"ion_formed": "N#CN1CC[N-]CC1", "atom": "N", "deprotonation_enthalpy_kcal_per_mol": 375.7}

## Oc1ccc(Cc2ccccc2)c(Br)c1

{"ion_formed": "[O-]c1ccc(Cc2ccccc2)c(Br)c1", "atom": "O", "deprotonation_enthalpy_kcal_per_mol": 339.4}

## CS(=O)(=O)CC(=O)C=CCCc1ccccc1

{"ion_formed": "CS(=O)(=O)[CH-]C(=O)C=CCCc1ccccc1", "atom": "C", "deprotonation_enthalpy_kcal_per_mol": 338.6}
{"ion_formed": "[CH2-]S(=O)(=O)CC(=O)C=CCCc1ccccc1", "atom": "C", "deprotonation_enthalpy_kcal_per_mol": 362.0}

## CS(=O)(=O)c1ccc(C(=O)O)cc1

{"ion_formed": "CS(=O)(=O)c1ccc(C(=O)[O-])cc1", "atom": "O", "deprotonation_enthalpy_kcal_per_mol": 330.0}
{"ion_formed": "[CH2-]S(=O)(=O)c1ccc(C(=O)O)cc1", "atom": "C", "deprotonation_enthalpy_kcal_per_mol": 356.8}

## C=C(O)CC(C)(C)C

{"ion_formed": "C=C([O-])CC(C)(C)C", "atom": "O", "deprotonation_enthalpy_kcal_per_mol": 354.2}

## NCNC(=O)NB(O)O

{"ion_formed": "NCNC(=O)NB([O-])O", "atom": "O", "deprotonation_enthalpy_kcal_per_mol": 341.2}
{"ion_formed": "NC[N-]C(=O)NB(O)O", "atom": "N", "deprotonation_enthalpy_kcal_per_mol": 344.5}
{"ion_formed": "NCNC(=O)[N-]B(O)O", "atom": "N", "deprotonation_enthalpy_kcal_per_mol": 350.7}

## CC(=O)C(O)Br

{"ion_formed": "[CH2-]C(=O)C(O)Br", "atom": "C", "deprotonation_enthalpy_kcal_per_mol": 346.4}
{"ion_formed": "CC(=O)[C-](O)Br", "atom": "C", "deprotonation_enthalpy_kcal_per_mol": 359.4}